Calculated reaction enthalpies from bond strengths (gas phase, 298.15 K, bond dissociation enthalpies in kcal/mol, from a machine-learned potential, ±0.5 kcal/mol):

C=C(C)CC(=O)O + hydrogen bromide, Br → CC(=CBr)CC(=O)O + hydrogen, [H][H]
Broken: C-H in C=C(C)CC(=O)O 112.3, Br-H in hydrogen bromide, Br 87.2
Formed: C-Br in CC(=CBr)CC(=O)O 81.8, H-H in hydrogen, [H][H] 104.1
ΔH = 199.5 - 185.9 = 13.6 kcal/mol

Fc1ncc[nH]1 + hydrogen bromide, Br → Fc1nc(Br)c[nH]1 + hydrogen, [H][H]
Broken: C-H in Fc1ncc[nH]1 118.4, Br-H in hydrogen bromide, Br 87.2
Formed: C-Br in Fc1nc(Br)c[nH]1 85.0, H-H in hydrogen, [H][H] 104.1
ΔH = 205.6 - 189.1 = 16.5 kcal/mol

CSCC(F)(F)F + methane, C → CCSCC(F)(F)F + hydrogen, [H][H]
Broken: C-H in CSCC(F)(F)F 95.1, C-H in methane, C 104.7
Formed: C-C in CCSCC(F)(F)F 83.5, H-H in hydrogen, [H][H] 104.1
ΔH = 199.8 - 187.6 = 12.2 kcal/mol

NCN1CCNCC1 + hydrogen chloride, Cl → NCCl + C1CNCCN1
Broken: C-N in NCN1CCNCC1 76.1, Cl-H in hydrogen chloride, Cl 103.0
Formed: C-Cl in NCCl 81.9, N-H in C1CNCCN1 94.3
ΔH = 179.1 - 176.2 = 2.9 kcal/mol

CC=CCC(C)(C)C + water, O → tert-butanol, CC(C)(C)O + CC=CC
Broken: C-C in CC=CCC(C)(C)C 72.0, O-H in water, O 118.6
Formed: C-O in tert-butanol, CC(C)(C)O 96.1, C-H in CC=CC 87.1
ΔH = 190.6 - 183.2 = 7.4 kcal/mol